# Isomers, computed (gas phase, 298.15 K, from a machine-learned potential, ±0.01 eV)

## C10H11N3O

| isomer | relative enthalpy (eV) |
| --- | --- |
| N#C[C@@](N)(C[C@H]1CO1)c1ccncc1 | 0.000 |
| N#C[C@@](N)(C[C@@H]1CO1)c1ccncc1 | 0.054 |

## C8H16O

| isomer | relative enthalpy (eV) |
| --- | --- |
| COC/C(C)=C/C(C)C | 0.000 |
| COC/C(C)=C\C(C)C | 0.028 |

## C14H16O

| isomer | relative enthalpy (eV) |
| --- | --- |
| C=C[C@@H]1C[C@H]1/C=C/c1ccc(OC)cc1 | 0.000 |
| C=C[C@@H]1C[C@H]1/C=C\c1ccc(OC)cc1 | 0.007 |
| C=C[C@@H]1C[C@@H]1/C=C/c1ccc(OC)cc1 | 0.017 |
| C=C[C@@H]1C[C@@H]1/C=C\c1ccc(OC)cc1 | 0.061 |